## Calculated conformers (isolated molecules, atoms numbered as in the SMILES, hydrogens last, ±0.4 kJ/mol)

### C[C@@](/C=N/O)(CCO)c1snnc1C(=O)c1ccnnc1

conformer: shape, ΔE (kJ/mol)
- 1: C1-C2-C3-N4 -1°; C3-N4-O5-H26 180°; C1-C2-C6-C7 66°; C2-C6-C7-O8 74°; C6-C7-O8-H31 171°, 0.00
- 2: C1-C2-C3-N4 124°; C3-N4-O5-H26 180°; C1-C2-C6-C7 158°; C2-C6-C7-O8 53°; C6-C7-O8-H31 37°; hydrogen bond O8-H···N4 2.11 Å, 1.00
- 3: C1-C2-C3-N4 124°; C3-N4-O5-H26 180°; C1-C2-C6-C7 159°; C2-C6-C7-O8 54°; C6-C7-O8-H31 35°; hydrogen bond O8-H···N4 2.10 Å, 1.67
- 4: C1-C2-C3-N4 -77°; C3-N4-O5-H26 180°; C1-C2-C6-C7 -43°; C2-C6-C7-O8 -59°; C6-C7-O8-H31 -174°, 4.01
- 5: C1-C2-C3-N4 134°; C3-N4-O5-H26 -180°; C1-C2-C6-C7 84°; C2-C6-C7-O8 -58°; C6-C7-O8-H31 -180°, 4.14

### C[C@@](/C=N/O)(CF)N(N)[C@@H]1O[C@@H](F)[C@@](N)(OC(F)(F)F)O1

- 1: C1-C2-C3-N4 8°; C3-N4-O5-H26 178°; C1-C2-C6-F7 56°; C1-C2-N8-N9 180°; C2-N8-N9-H29 140°, 0.00
- 2: C1-C2-C3-N4 148°; C3-N4-O5-H26 175°; C1-C2-C6-F7 -57°; C1-C2-N8-N9 177°; C2-N8-N9-H29 -24°; hydrogen bond N9-H···N4 2.25 Å, 1.26
- 3: C1-C2-C3-N4 105°; C3-N4-O5-H26 -178°; C1-C2-C6-F7 179°; C1-C2-N8-N9 171°; C2-N8-N9-H29 -84°, 2.37
- 4: C1-C2-C3-N4 117°; C3-N4-O5-H26 180°; C1-C2-C6-F7 54°; C1-C2-N8-N9 177°; C2-N8-N9-H29 147°, 4.76
- 5: C1-C2-C3-N4 131°; C3-N4-O5-H26 179°; C1-C2-C6-F7 -46°; C1-C2-N8-N9 -47°; C2-N8-N9-H29 -38°, 10.44

### C[C@@](/C=N/O)(CF)N(N)[C@@H]1O[C@H](F)[C@](N)(OC(F)(F)F)O1

- 1: C1-C2-C3-N4 -4°; C3-N4-O5-H26 -178°; C1-C2-C6-F7 -62°; C1-C2-N8-N9 179°; C2-N8-N9-H29 -96°, 0.00
- 2: C1-C2-C3-N4 102°; C3-N4-O5-H26 -180°; C1-C2-C6-F7 48°; C1-C2-N8-N9 55°; C2-N8-N9-H29 149°, 2.12
- 3: C1-C2-C3-N4 116°; C3-N4-O5-H26 -179°; C1-C2-C6-F7 65°; C1-C2-N8-N9 67°; C2-N8-N9-H29 -145°, 5.14
- 4: C1-C2-C3-N4 95°; C3-N4-O5-H26 -177°; C1-C2-C6-F7 -173°; C1-C2-N8-N9 57°; C2-N8-N9-H29 -143°, 6.96
- 5: C1-C2-C3-N4 104°; C3-N4-O5-H26 -179°; C1-C2-C6-F7 -179°; C1-C2-N8-N9 -49°; C2-N8-N9-H29 -105°, 9.64

### C[C@@](/C=N\O)(Oc1nc(C(=O)O)c(C=O)cc1N)OC(F)(F)F

- 1: C1-C2-C3-N4 70°; C3-N4-O5-H28 179°; C1-C2-O6-C7 -165°; C2-O6-C7-N8 -16°; N8-C9-C10-O11 175°; hydrogen bond O12-H···N8 1.93 Å, 0.00
- 2: C1-C2-C3-N4 65°; C3-N4-O5-H28 179°; C1-C2-O6-C7 -170°; C2-O6-C7-N8 -2°; N8-C9-C10-O11 166°, 10.14
- 3: C1-C2-C3-N4 66°; C3-N4-O5-H28 -178°; C1-C2-O6-C7 58°; C2-O6-C7-N8 12°; N8-C9-C10-O11 -175°; hydrogen bond O12-H···N8 1.96 Å, 16.04
- 4: C1-C2-C3-N4 -61°; C3-N4-O5-H28 -179°; C1-C2-O6-C7 -67°; C2-O6-C7-N8 3°; N8-C9-C10-O11 169°, 17.36
- 5: C1-C2-C3-N4 177°; C3-N4-O5-H28 179°; C1-C2-O6-C7 -80°; C2-O6-C7-N8 15°; N8-C9-C10-O11 178°, 21.07